Enthalpies of homolysis (computed, gas phase, 298.15 K, from a machine-learned potential, ±0.5 kcal/mol)

CN(C)CC=O

bond  radicals formed                       enthalpy of homolysis (kcal/mol)
C-N   methyl radical ([CH3]) + C[N]CC=O     78.8
C-N   C[N]C + [CH2]C=O                      71.7
C-C   [CH2]N(C)C + formyl radical ([CH]=O)  74.4
C-H   [CH2]N(C)CC=O + hydrogen atom ([H])   93.2
C-H   CN(C)[CH]C=O + hydrogen atom ([H])    75.7
C-H   CN(C)C[C]=O + hydrogen atom ([H])     87.7

NCNCCO

bond  radicals formed                      enthalpy of homolysis (kcal/mol)
C-N   amino radical ([NH2]) + [CH2]NCCO    81.5
C-N   [CH2]N + [NH]CCO                     78.9
C-N   [NH]CN + [CH2]CO                     84.7
C-C   [CH2]NCN + [CH2]O                    81.7
C-O   [CH2]CNCN + hydroxyl radical ([OH])  97.3
N-H   [NH]CNCCO + hydrogen atom ([H])      102.2
C-H   N[CH]NCCO + hydrogen atom ([H])      92.2
N-H   NC[N]CCO + hydrogen atom ([H])       94.5
C-H   NCN[CH]CO + hydrogen atom ([H])      92.4
C-H   NCNC[CH]O + hydrogen atom ([H])      94.0
O-H   NCNCC[O] + hydrogen atom ([H])       106.0

C#CC(C)CC1CC1

bond  radicals formed                          enthalpy of homolysis (kcal/mol)
C-C   [C]#C + C[CH]CC1CC1                      124.0
C-C   C#C[CH]CC1CC1 + methyl radical ([CH3])   78.6
C-C   C#C[CH]C + [CH2]C1CC1                    75.1
C-C   C#CC([CH2])C + [CH]1CC1                  100.0
C-H   [C]#CC(C)CC1CC1 + hydrogen atom ([H])    133.0
C-H   C#C[C](C)CC1CC1 + hydrogen atom ([H])    87.3
C-H   C#CC([CH2])CC1CC1 + hydrogen atom ([H])  102.6
C-H   C#CC(C)[CH]C1CC1 + hydrogen atom ([H])   98.5
C-H   C#CC(C)C[C]1CC1 + hydrogen atom ([H])    106.3
C-H   C#CC(C)CC1[CH]C1 + hydrogen atom ([H])   108.8

N#Cc1cscc1S

bond  radicals formed                         enthalpy of homolysis (kcal/mol)
C-C   [C]#N + Sc1[c]csc1                      136.9
C-S   N#Cc1[c]csc1 + sulfanyl radical ([SH])  91.6
C-H   N#Cc1[c]scc1S + hydrogen atom ([H])     119.3
C-H   N#Cc1cs[c]c1S + hydrogen atom ([H])     119.3
S-H   N#Cc1cscc1[S] + hydrogen atom ([H])     80.6

CCC(O)C(=O)OCN

bond  radicals formed                             enthalpy of homolysis (kcal/mol)
C-C   methyl radical ([CH3]) + [CH2]C(O)C(=O)OCN  91.2
C-C   ethyl radical ([CH2]C) + NCOC(=O)[CH]O      77.1
C-O   CC[CH]C(=O)OCN + hydroxyl radical ([OH])    92.1
C-C   CC[CH]O + NCO[C]=O                          91.3
C-O   CCC(O)[C]=O + NC[O]                         102.3
C-O   CCC(O)C([O])=O + [CH2]N                     91.2
C-N   [CH2]OC(=O)C(O)CC + amino radical ([NH2])   92.6
C-H   [CH2]CC(O)C(=O)OCN + hydrogen atom ([H])    101.5
C-H   C[CH]C(O)C(=O)OCN + hydrogen atom ([H])     101.5
C-H   CC[C](O)C(=O)OCN + hydrogen atom ([H])      82.8
O-H   CCC([O])C(=O)OCN + hydrogen atom ([H])      110.8
C-H   CCC(O)C(=O)O[CH]N + hydrogen atom ([H])     98.8
N-H   CCC(O)C(=O)OC[NH] + hydrogen atom ([H])     105.5

NC1C(S)CSC1(N)O

bond  radicals formed                            enthalpy of homolysis (kcal/mol)
C-N   amino radical ([NH2]) + NC1(O)[CH]C(S)CS1  89.6
C-S   NC1[CH]CSC1(N)O + sulfanyl radical ([SH])  74.9
C-N   NC1[C](O)SCC1S + amino radical ([NH2])     88.0
C-O   N[C]1SCC(S)C1N + hydroxyl radical ([OH])   93.2
N-H   [NH]C1C(S)CSC1(N)O + hydrogen atom ([H])   103.5
C-H   N[C]1C(S)CSC1(N)O + hydrogen atom ([H])    92.5
C-H   NC1[C](S)CSC1(N)O + hydrogen atom ([H])    93.7
S-H   NC1C([S])CSC1(N)O + hydrogen atom ([H])    87.2
C-H   NC1C(S)[CH]SC1(N)O + hydrogen atom ([H])   91.5
N-H   [NH]C1(O)SCC(S)C1N + hydrogen atom ([H])   101.5
O-H   NC1C(S)CSC1(N)[O] + hydrogen atom ([H])    100.4

C=CC(CCO)OC=N

bond  radicals formed                             enthalpy of homolysis (kcal/mol)
C-C   vinyl radical ([CH]=C) + N=CO[CH]CCO        101.0
C-C   C=C[CH]OC=N + [CH2]CO                       78.2
C-C   [CH2]C(C=C)OC=N + [CH2]O                    91.7
C-O   [CH2]CC(C=C)OC=N + hydroxyl radical ([OH])  98.1
C-O   C=C[CH]CCO + N=C[O]                         72.0
C-O   C=CC([O])CCO + [CH]=N                       101.0
C-H   [CH]=CC(CCO)OC=N + hydrogen atom ([H])      111.8
C-H   C=[C]C(CCO)OC=N + hydrogen atom ([H])       109.5
C-H   C=C[C](CCO)OC=N + hydrogen atom ([H])       85.5
C-H   C=CC([CH]CO)OC=N + hydrogen atom ([H])      99.7
C-H   C=CC(C[CH]O)OC=N + hydrogen atom ([H])      95.3
O-H   C=CC(CC[O])OC=N + hydrogen atom ([H])       109.5
C-H   C=CC(CCO)O[C]=N + hydrogen atom ([H])       101.5
N-H   C=CC(CCO)OC=[N] + hydrogen atom ([H])       100.8

C=CN1CCC(F)C1

bond  radicals formed                         enthalpy of homolysis (kcal/mol)
C-N   vinyl radical ([CH]=C) + FC1CC[N]C1     94.8
C-F   C=CN1C[CH]CC1 + fluorine atom ([F])     113.0
C-H   [CH]=CN1CCC(F)C1 + hydrogen atom ([H])  113.0
C-H   C=[C]N1CCC(F)C1 + hydrogen atom ([H])   106.8
C-H   C=CN1[CH]CC(F)C1 + hydrogen atom ([H])  90.2
C-H   C=CN1C[CH]C(F)C1 + hydrogen atom ([H])  99.7
C-H   C=CN1CC[C](F)C1 + hydrogen atom ([H])   99.9
C-H   C=CN1[CH]C(F)CC1 + hydrogen atom ([H])  86.7